## Bond dissociation enthalpies (computed, gas phase, 298.15 K, ±1.8 kJ/mol)

### CCO[SiH2]C(C)(C)C

| bond | radicals formed | bond dissociation enthalpy (kJ/mol) |
| --- | --- | --- |
| O-Si | CC[O] + CC(C)(C)[SiH2] | 483 |
| C-H | [CH2]CO[SiH2]C(C)(C)C + [H] (hydrogen atom) | 430 |
| C-H | [CH2]C(C)(C)[SiH2]OCC + [H] (hydrogen atom) | 414 |
| C-O | [CH2]C (ethyl radical) + CC(C)(C)[SiH2][O] | 400 |
| C-H | C[CH]O[SiH2]C(C)(C)C + [H] (hydrogen atom) | 399 |
| Si-H | CCO[SiH]C(C)(C)C + [H] (hydrogen atom) | 391 |
| C-C | [CH3] (methyl radical) + [CH2]O[SiH2]C(C)(C)C | 368 |
| C-Si | CCO[SiH2] + C[C](C)C (tert-butyl radical) | 349 |
| C-C | CCO[SiH2][C](C)C + [CH3] (methyl radical) | 347 |

### CCO[SiH2]CCl

| bond | radicals formed | bond dissociation enthalpy (kJ/mol) |
| --- | --- | --- |
| O-Si | CC[O] + [SiH2]CCl | 483 |
| C-H | [CH2]CO[SiH2]CCl + [H] (hydrogen atom) | 429 |
| C-O | [CH2]C (ethyl radical) + [O][SiH2]CCl | 405 |
| C-H | C[CH]O[SiH2]CCl + [H] (hydrogen atom) | 399 |
| C-H | CCO[SiH2][CH]Cl + [H] (hydrogen atom) | 395 |
| Si-H | CCO[SiH]CCl + [H] (hydrogen atom) | 391 |
| C-C | [CH3] (methyl radical) + [CH2]O[SiH2]CCl | 369 |
| C-Si | CCO[SiH2] + [CH2]Cl | 363 |
| C-Cl | [CH2][SiH2]OCC + [Cl] (chlorine atom) | 337 |